Computed electron affinities of radicals (gas phase, 298.15 K, ±0.5 kcal/mol)

| radical | anion | electron affinity (kcal/mol) |
| --- | --- | --- |
| COC(=O)[CH]c1ccc(F)cc1 | COC(=O)[CH-]c1ccc(F)cc1 | 46.9 |